Calculated isomers (isolated molecules, 298.15 K):

**C12H14O (±0.02 eV)**

| isomer | enthalpy above the lowest of these (eV) |
| --- | --- |
| CC(=O)c1cccc(C2CCC2)c1 | 0.109 |
| C=CCc1cccc(CC(C)=O)c1 | 0.000 |

**C19H29NS (±0.04 eV)**

| isomer | enthalpy above the lowest of these (eV) |
| --- | --- |
| C(#C[C@@]12CCCC[C@]13CCS[C@@H]3NCC2)C1CCCCC1 | 1.624 |
| c1ccc(NC[C@@H]2CCCCC[C@H]3SCCCC[C@H]23)cc1 | 0.999 |
| c1ccc(CCC[C@@H]2CCCC[C@@H]3CCSC[C@@H]3N2)cc1 | 0.658 |
| CC(C)[C@@H]1CCCS[C@H]1[C@H](C)c1nccc2c1CCCC2 | 0.000 |

**C7H10OS (±0.018 eV)**

| isomer | enthalpy above the lowest of these (eV) |
| --- | --- |
| C#CCCO/C=C/SC | 2.693 |
| CC#CCC(=S)COC | 2.602 |
| C=CS[C@@H](C=C)[C@H]1CO1 | 2.442 |
| CC#C[C@@H](C=O)CSC | 1.844 |
| CC(C)c1cocc1S | 0.472 |
| Cc1ccc(CCO)s1 | 0.000 |

**C6H11NO4S (±0.02 eV)**

| isomer | enthalpy above the lowest of these (eV) |
| --- | --- |
| C=CCOC(=O)NCS(C)(=O)=O | 1.202 |
| COC(=O)CNC(=O)OCSC | 0.283 |
| COC(=O)COC(=O)NCSC | 0.234 |
| CSCNC(=O)OCOC(C)=O | 0.003 |
| CSCOC(=O)NCOC(C)=O | 0.000 |

**C8H16ClNO (±0.009 eV)**

| isomer | enthalpy above the lowest of these (eV) |
| --- | --- |
| CO[C@@H]1C[C@@H](C)[C@H](N)[C@H](Cl)C1 | 0.133 |
| CO[C@@H]1C[C@H](C)[C@@H](N)[C@@H](Cl)C1 | 0.047 |
| CO[C@@H]1C[C@@H](C)[C@@H](N)[C@@H](Cl)C1 | 0.015 |
| CO[C@@H]1C[C@@H](C)[C@H](N)[C@@H](Cl)C1 | 0.000 |

**C5H6BrFO (±0.016 eV)**

| isomer | enthalpy above the lowest of these (eV) |
| --- | --- |
| C=C(Br)CO/C=C\F | 1.715 |
| C=C[C@@H](Br)O/C=C\F | 1.641 |
| C=C(F)CO/C=C\Br | 1.549 |
| C=CO[C@@H](Br)/C=C\F | 1.459 |
| O=C(/C=C/CBr)CF | 0.596 |
| O=C(/C=C/CF)CBr | 0.573 |
| O=C1[C@@H](F)CC[C@@H]1Br | 0.000 |

**C11H18 (±0.009 eV)**

| isomer | enthalpy above the lowest of these (eV) |
| --- | --- |
| C1C[C@H](C2CC2)[C@H](C2CC2)C1 | 0.032 |
| C1C[C@@H](C2CC2)[C@H](C2CC2)C1 | 0.000 |

**C15H21FN4O4 (±0.015 eV)**

| isomer | enthalpy above the lowest of these (eV) |
| --- | --- |
| NC(=O)[C@@]1(F)CCC[C@@H]2O[C@H](NC(=O)Nc3ccco3)CC[C@@]21N | 0.290 |
| NC(=O)[C@@]1(F)CCC[C@@H]2O[C@@H](NC(=O)Nc3ccco3)CC[C@]21N | 0.249 |
| NC(=O)[C@@]1(F)CCC[C@@H]2O[C@H](NC(=O)Nc3ccco3)CC[C@]21N | 0.159 |
| NC(=O)[C@@]1(F)CCC[C@H]2O[C@@H](NC(=O)Nc3ccco3)CC[C@@]21N | 0.000 |